Reaction energies, calculated (gas phase, 298.15 K, ±0.03 eV)

reaction: type | reaction enthalpy (eV) | Gibbs energy of reaction (eV)
- CC(=O)c1ccc(C2CC2)nn1 + water, O ⇌ CC(O)(O)c1ccc(C2CC2)nn1: hydration of the carbonyl group | -0.195 | 0.326
- CC(=O)c1ccc(C2CC2)nn1 + chlorine, ClCl ⇌ O=C(CCl)c1ccc(C2CC2)nn1 + hydrogen chloride, Cl: chlorination of a saturated carbon | -0.994 | -0.958
- CC(=O)c1cc(C(=O)O)on1 + chlorine, ClCl ⇌ O=C(CCl)c1cc(C(=O)O)on1 + hydrogen chloride, Cl: chlorination of a saturated carbon | -0.991 | -0.959
- CC(=O)c1cc(C(=O)O)on1 + methanol, CO ⇌ COC(=O)c1cc(C(C)=O)no1 + water, O: esterification with methanol | -0.244 | -0.192
- CN(C)COc1cccc(S)c1 + chlorine, ClCl ⇌ CN(CCl)COc1cccc(S)c1 + hydrogen chloride, Cl: chlorination of a saturated carbon | -1.409 | -1.373
- CN(C)COc1cccc(S)c1 + nitric acid, O[N+](=O)[O-] ⇌ CN(C)COc1cccc(S)c1[N+](=O)[O-] + water, O: nitration of the aromatic ring with nitric acid | -1.088 | -1.004
- C=CCOC(=O)C(N)N + hydrogen bromide, Br ⇌ CC(Br)COC(=O)C(N)N: addition of hydrogen bromide to the C=C bond | -0.891 | -0.392
- C=CCOC(=O)C(N)N + hydrogen chloride, Cl ⇌ NC(N)C(=O)OCCCCl: addition of hydrogen chloride to the C=C bond | -0.718 | -0.231
- COC(=O)C1C2CC21 + water, O ⇌ methanol, CO + O=C(O)C1C2CC21: hydrolysis of the C(=O)-O bond | 0.218 | 0.168
- COC(=O)C1C2CC21 + hydrogen, [H][H] ⇌ COC(=O)CC1CC1: opening of the three-membered ring with hydrogen | -1.959 | -1.614